A distorted molecule, computed positions (Å) and forces (eV/Å, ±0.009). Atoms in the order of the SMILES, hydrogens last

# O=C(Br)CC(=O)c1ccccc1

Energy above the relaxed shape: 1.160 eV

atom x y z Fx Fy Fz
O1 0.087 2.643 2.055 0.845 -0.510 0.099
C2 0.804 1.684 2.042 -0.611 2.793 -0.948
Br3 2.681 1.820 1.481 -0.150 0.100 0.111
C4 0.432 0.339 2.325 -1.232 -3.372 3.308
C5 0.725 -0.701 1.235 1.857 -1.656 2.402
O6 1.467 -1.660 1.526 -1.292 1.629 -0.745
C7 0.083 -0.559 -0.028 -1.549 1.194 -2.400
C8 0.533 -1.359 -1.139 -0.449 0.789 1.760
C9 -0.056 -1.204 -2.342 0.108 -0.823 -1.893
C10 -1.135 -0.272 -2.514 2.348 -3.677 -4.356
C11 -1.611 0.446 -1.571 0.415 3.067 6.766
C12 -0.948 0.398 -0.256 -0.643 -0.603 -0.079
H13 1.044 0.031 3.267 -0.822 0.298 -1.721
H14 -0.680 0.219 2.694 1.962 0.621 -0.995
H15 1.320 -2.050 -0.920 0.313 -0.300 -0.184
H16 0.339 -1.850 -3.205 -0.910 1.264 1.236
H17 -1.544 -0.194 -3.492 -0.272 -0.008 -0.705
H18 -2.323 1.230 -1.629 -0.782 0.183 -0.588
H19 -1.380 1.063 0.556 0.865 -0.989 -1.068